Calculated electron affinities of radicals (gas phase, 298.15 K, ±2 kJ/mol)

radical: anion, electron affinity (kJ/mol)
- C=CC([N]C(=O)c1ccccc1)SC: C=CC([N-]C(=O)c1ccccc1)SC, 309